Computed conformers of O=C(O)C[C@@H]1C=C[C@@H](Cc2ccccc2)C=C1 (isolated molecules, atoms numbered as in the SMILES, hydrogens last, machine-learned potential, ±0.1 kcal/mol)

{"conformer": "1", "shape": "O1-C2-O3-H18 -1°; O1-C2-C4-C5 -13°; C2-C4-C5-C6 -66°; C7-C8-C9-C10 -172°; C8-C9-C10-C11 -104°", "delta_e_kcal_per_mol": 0.00}
{"conformer": "2", "shape": "O1-C2-O3-H18 1°; O1-C2-C4-C5 14°; C2-C4-C5-C6 -169°; C7-C8-C9-C10 -172°; C8-C9-C10-C11 -101°", "delta_e_kcal_per_mol": 0.03}
{"conformer": "3", "shape": "O1-C2-O3-H18 -1°; O1-C2-C4-C5 -12°; C2-C4-C5-C6 -67°; C7-C8-C9-C10 63°; C8-C9-C10-C11 -87°", "delta_e_kcal_per_mol": 0.39}
{"conformer": "4", "shape": "O1-C2-O3-H18 -1°; O1-C2-C4-C5 -126°; C2-C4-C5-C6 -178°; C7-C8-C9-C10 -63°; C8-C9-C10-C11 -78°", "delta_e_kcal_per_mol": 0.92}
{"conformer": "5", "shape": "O1-C2-O3-H18 0°; O1-C2-C4-C5 122°; C2-C4-C5-C6 -60°; C7-C8-C9-C10 -63°; C8-C9-C10-C11 -77°", "delta_e_kcal_per_mol": 0.95}